Bond lengths and angles, calculated (gas phase, atoms numbered as in the SMILES, hydrogens last)

O=C(N[C@@H]1NC[C@@H]2CCSCCC[C@@H]21)Oc1nnc[nH]1:

bond	length (Å)
O1=C2	1.213
C2-N3	1.337
N3-C4	1.458
C4-N5	1.451
N5-C6	1.461
C6-C7	1.525
C7-C8	1.537
C8-C9	1.526
C9-S10	1.809
S10-C11	1.813
C11-C12	1.528
C12-C13	1.523
C13-C14	1.521
C2-O15	1.370
O15-C16	1.355
C16:N17	1.298
N17:N18	1.389
N18:C19	1.303
C19:N20	1.365
C14-C4	1.553
N20:C16	1.355
C14-C7	1.542

angle	value (degrees)
O1-C2-N3	126.2
O1-C2-O15	124.6
N3-C2-O15	109.1
C2-N3-C4	122.5
N3-C4-N5	107.5
N3-C4-C14	115.0
N5-C4-C14	105.1
C4-N5-C6	108.8
N5-C6-C7	102.5
C6-C7-C8	112.3
C6-C7-C14	100.1
C8-C7-C14	115.2
C7-C8-C9	114.3
C8-C9-S10	118.3

O=C(N[C@@H]1NC[C@@H]2CCSCCC[C@H]21)Oc1nnc[nH]1:

bond	length (Å)
O1=C2	1.212
C2-N3	1.341
N3-C4	1.441
C4-N5	1.450
N5-C6	1.460
C6-C7	1.540
C7-C8	1.527
C8-C9	1.521
C9-S10	1.809
S10-C11	1.819
C11-C12	1.525
C12-C13	1.524
C13-C14	1.528
C2-O15	1.369
O15-C16	1.355
C16:N17	1.297
N17:N18	1.388
N18:C19	1.303
C19:N20	1.365
C14-C4	1.538
N20:C16	1.355
C14-C7	1.553

angle	value (degrees)
O1-C2-N3	126.8
O1-C2-O15	124.6
N3-C2-O15	108.6
C2-N3-C4	123.3
N3-C4-N5	111.1
N3-C4-C14	113.2
N5-C4-C14	103.6
C4-N5-C6	103.3
N5-C6-C7	103.2
C6-C7-C8	111.0
C6-C7-C14	103.3
C8-C7-C14	114.2
C7-C8-C9	115.4
C8-C9-S10	117.4

O=C(N[C@@H]1NCC[C@H](B(O)O)CCS1)c1occc1C(F)(F)F:

bond	length (Å)
O1=C2	1.224
C2-N3	1.345
N3-C4	1.455
C4-N5	1.426
N5-C6	1.460
C6-C7	1.521
C7-C8	1.539
C8-B9	1.582
B9-O10	1.366
B9-O11	1.368
C8-C12	1.544
C12-C13	1.536
C13-S14	1.814
C2-C15	1.477
C15:O16	1.357
O16:C17	1.358
C17:C18	1.354
C18:C19	1.428
C19-C20	1.494
C20-F21	1.333
C20-F22	1.341
C20-F23	1.335
S14-C4	1.855
C19:C15	1.363

angle	value (degrees)
O1-C2-N3	125.5
O1-C2-C15	119.3
N3-C2-C15	115.1
C2-N3-C4	125.1
N3-C4-N5	110.1
N3-C4-S14	112.6
N5-C4-S14	117.6
C4-N5-C6	115.1
N5-C6-C7	113.0
C6-C7-C8	115.8
C7-C8-B9	114.9
C7-C8-C12	115.4
B9-C8-C12	112.8
C8-B9-O10	117.7

O=C(N[C@@H]1NCC[C@H](OC(F)(F)F)N1)[C@@H]1CCCSCC1:

bond	length (Å)
O1=C2	1.220
C2-N3	1.366
N3-C4	1.437
C4-N5	1.446
N5-C6	1.460
C6-C7	1.518
C7-C8	1.509
C8-O9	1.437
O9-C10	1.336
C10-F11	1.340
C10-F12	1.342
C10-F13	1.319
C8-N14	1.446
C2-C15	1.515
C15-C16	1.540
C16-C17	1.524
C17-C18	1.525
C18-S19	1.810
S19-C20	1.815
C20-C21	1.522
N14-C4	1.460
C21-C15	1.533

angle	value (degrees)
O1-C2-N3	121.8
O1-C2-C15	122.9
N3-C2-C15	115.2
C2-N3-C4	120.3
N3-C4-N5	107.4
N3-C4-N14	110.0
N5-C4-N14	109.1
C4-N5-C6	111.4
N5-C6-C7	108.9
C6-C7-C8	109.1
C7-C8-O9	107.6
C7-C8-N14	109.7
O9-C8-N14	108.4
C8-O9-C10	115.5

O=C(N[C@@H]1NCC[C@H]2CCC[C@H]21)c1ccnnc1:

bond	length (Å)
O1=C2	1.221
C2-N3	1.349
N3-C4	1.474
C4-N5	1.439
N5-C6	1.459
C6-C7	1.518
C7-C8	1.528
C8-C9	1.528
C9-C10	1.542
C10-C11	1.547
C11-C12	1.536
C2-C13	1.502
C13:C14	1.379
C14:C15	1.391
C15:N16	1.332
N16:N17	1.331
N17:C18	1.331
C12-C4	1.524
C18:C13	1.396
C12-C8	1.535

angle	value (degrees)
O1-C2-N3	123.1
O1-C2-C13	120.5
N3-C2-C13	116.5
C2-N3-C4	121.5
N3-C4-N5	111.7
N3-C4-C12	110.4
N5-C4-C12	110.7
C4-N5-C6	114.7
N5-C6-C7	108.9
C6-C7-C8	111.0
C7-C8-C9	112.0
C7-C8-C12	110.9
C9-C8-C12	102.0
C8-C9-C10	104.7

O=C(N[C@@H]1NCC[C@@H]2O[C@@H]3CSCC[C@H]3[C@@H]12)N1[C@@H]2NCN[C@@H]21:

bond	length (Å)
O1=C2	1.218
C2-N3	1.352
N3-C4	1.440
C4-N5	1.466
N5-C6	1.468
C6-C7	1.532
C7-C8	1.503
C8-O9	1.419
O9-C10	1.426
C10-C11	1.508
C11-S12	1.832
S12-C13	1.819
C13-C14	1.540
C14-C15	1.526
C15-C16	1.538
C2-N17	1.432
N17-C18	1.503
C18-N19	1.430
N19-C20	1.475
C20-N21	1.474
N21-C22	1.434
C16-C4	1.515
C22-N17	1.494
C16-C8	1.524
C22-C18	1.463
C15-C10	1.537

angle	value (degrees)
O1-C2-N3	124.9
O1-C2-N17	124.8
N3-C2-N17	110.3
C2-N3-C4	123.4
N3-C4-N5	108.3
N3-C4-C16	113.0
N5-C4-C16	105.7
C4-N5-C6	114.7
N5-C6-C7	111.8
C6-C7-C8	105.2
C7-C8-O9	117.8
C7-C8-C16	110.6
O9-C8-C16	104.4
C8-O9-C10	101.0